Computed conformers of C#COC[C@@H]1CC[C@@H](CC)[C@@H](Sc2cocc2P(C)C)[C@@H]1F (gas phase, atoms numbered as in the SMILES, hydrogens last, machine-learned potential, ±0.4 kJ/mol)

conformer,shape,relative energy (kJ/mol)
1,C2-O3-C4-C5 178°; O3-C4-C5-C6 -65°; C7-C8-C9-C10 -67°; C8-C11-S12-C13 -105°; C11-S12-C13-C14 112°; C4 on C5 equatorial; C9 on C8 equatorial; S12 on C11 axial; F22 on C21 axial,0.0
2,C2-O3-C4-C5 176°; O3-C4-C5-C6 -64°; C7-C8-C9-C10 -70°; C8-C11-S12-C13 -97°; C11-S12-C13-C14 101°; C4 on C5 equatorial; C9 on C8 equatorial; S12 on C11 axial; F22 on C21 axial,9.5
3,C2-O3-C4-C5 -178°; O3-C4-C5-C6 -172°; C7-C8-C9-C10 -69°; C8-C11-S12-C13 85°; C11-S12-C13-C14 87°; C4 on C5 equatorial; C9 on C8 equatorial; S12 on C11 axial; F22 on C21 axial,10.8